# Conformers (calculated, isolated molecules, atoms numbered as in the SMILES, hydrogens last, from a machine-learned potential, ±0.4 kJ/mol)

## CC(C)(CF)O[C@H](/C=N/O)Cc1sncc1S(C)(=O)=O

conformer,shape,ΔE (kJ/mol)
1,C1-C2-C4-F5 63°; C1-C2-O6-C7 -40°; C2-O6-C7-C8 -74°; O6-C7-C8-N9 125°; C8-N9-O10-H31 -180°,0.00
2,C1-C2-C4-F5 52°; C1-C2-O6-C7 -66°; C2-O6-C7-C8 -100°; O6-C7-C8-N9 -2°; C8-N9-O10-H31 -178°,2.85
3,C1-C2-C4-F5 54°; C1-C2-O6-C7 -58°; C2-O6-C7-C8 -103°; O6-C7-C8-N9 -118°; C8-N9-O10-H31 179°,4.03
4,C1-C2-C4-F5 -67°; C1-C2-O6-C7 166°; C2-O6-C7-C8 -99°; O6-C7-C8-N9 -1°; C8-N9-O10-H31 -178°,9.14
5,C1-C2-C4-F5 -62°; C1-C2-O6-C7 62°; C2-O6-C7-C8 -119°; O6-C7-C8-N9 -153°; C8-N9-O10-H31 -176°,10.85

## CC(C)(CF)O[C@H](/C=N\O)Cc1sncc1S(C)(=O)=O

conformer,shape,ΔE (kJ/mol)
1,C1-C2-C4-F5 51°; C1-C2-O6-C7 49°; C2-O6-C7-C8 -96°; O6-C7-C8-N9 149°; C8-N9-O10-H31 -178°,0.00
2,C1-C2-C4-F5 -53°; C1-C2-O6-C7 -63°; C2-O6-C7-C8 -111°; O6-C7-C8-N9 161°; C8-N9-O10-H31 -175°,2.67
3,C1-C2-C4-F5 -179°; C1-C2-O6-C7 88°; C2-O6-C7-C8 -74°; O6-C7-C8-N9 128°; C8-N9-O10-H31 177°,2.93
4,C1-C2-C4-F5 54°; C1-C2-O6-C7 48°; C2-O6-C7-C8 -92°; O6-C7-C8-N9 161°; C8-N9-O10-H31 -179°,4.46
5,C1-C2-C4-F5 -177°; C1-C2-O6-C7 56°; C2-O6-C7-C8 -99°; O6-C7-C8-N9 134°; C8-N9-O10-H31 179°,7.87